Computed proton affinities (isolated molecules, 298.15 K, ±2 kJ/mol):

C#CC1COC(CC)C1

{"ion_formed": "C#CC1C[OH+]C(CC)C1", "atom": "O", "proton_affinity_kj_per_mol": 836}

C#CC1COC(CN)C1

{"ion_formed": "C#CC1COC(C[NH3+])C1", "atom": "N", "proton_affinity_kj_per_mol": 951}

C#CC1COC(Cc2ccccc2)C1

{"ion_formed": "C#CC1C[OH+]C(Cc2ccccc2)C1", "atom": "O", "proton_affinity_kj_per_mol": 857}

C#CC1COC(Cl)C1

{"ion_formed": "C#CC1C[OH+]C(Cl)C1", "atom": "O", "proton_affinity_kj_per_mol": 774}